Reaction thermochemistry, computed (gas phase, 298.15 K, ±0.7 kcal/mol):

reaction: ΔH (kcal/mol)
- CC(=O)c1cnc(C(C)C)nc1 + ClCl = CC(C)c1ncc(C(=O)CCl)cn1 + Cl: -23.7
- CC(=O)c1cnc(C(C)C)nc1 + C#N = CC(C)c1ncc(C(C)(O)C#N)cn1: -7.2
- CC(=O)c1cnc(C(N)=O)nc1 + [H][H] = CC(O)c1cnc(C(N)=O)nc1: -13.6
- CC(=O)c1cnc(C(N)=O)nc1 + O[N+](=O)[O-] = CC(=O)c1cnc(C(N)=O)nc1[N+](=O)[O-] + O: -21.5
- CC(=O)c1cnc(C)nc1 + C = CC=O + Cc1cnc(C)nc1: 8.8
- CC(=O)c1cnc(C)nc1 + ClCl = CC(=O)c1cnc(C)nc1Cl + Cl: -27.7
- CC(=O)c1cnc(C=O)nc1 + CN = CN=C(C)c1cnc(C=O)nc1 + O: -1.9
- CC(=O)c1cnc(C=O)nc1 + CN = CN=Cc1ncc(C(C)=O)cn1 + O: -7.3
- CC(=O)c1cnc(CO)nc1 + ClCl = CC(=O)c1cnc(CO)nc1Cl + Cl: -27.2
- CC(=O)c1cnc(CO)nc1 + CO = COC(C)(O)c1cnc(CO)nc1: -8.4
- CC(=O)c1cnc(Cl)nc1 + NO = CC(=NO)c1cnc(Cl)nc1 + O: -11.1
- CC(=O)c1cnc(Cl)nc1 + ClCl = CC(=O)c1cnc(Cl)nc1Cl + Cl: -26.8
- CC(=O)c1cnc(N(C)C)nc1 + O[N+](=O)[O-] = CC(=O)c1cnc(N(C)C)nc1[N+](=O)[O-] + O: -24.4
- CC(=O)c1cnc(N(C)C)nc1 + ClCl = CC(=O)c1cnc(N(C)C)nc1Cl + Cl: -28.2
- CC(=O)c1cnc(N)nc1 + O = CC(O)(O)c1cnc(N)nc1: -2.1
- CC(=O)c1cnc(N)nc1 + CO = COC(C)(O)c1cnc(N)nc1: -6.2
- CC(=O)c1cnc(O)nc1 + CO = COC(C)(O)c1cnc(O)nc1: -7.3
- CC(=O)c1cnc(O)nc1 + O = CC(O)(O)c1cnc(O)nc1: -3.1
- CC(=O)c1ncc(-c2ccccc2)cn1 + CN = CN=C(C)c1ncc(-c2ccccc2)cn1 + O: -1.9
- CC(=O)c1ncc(-c2ccccc2)cn1 + ClCl = CC(=O)c1ncc(-c2ccccc2Cl)cn1 + Cl: -27.6
- CC(=O)c1ncc(C#N)cn1 + [H][H] = CC(O)c1ncc(C#N)cn1: -20.3
- CC(=O)c1ncc(C#N)cn1 + CN = CN=C(C)c1ncc(C#N)cn1 + O: -2.6
- CC(=O)c1ncc(C(C)(C)C)cn1 + ClCl = CC(=O)c1ncc(C(C)(C)C)c(Cl)n1 + Cl: -27.9
- CC(=O)c1ncc(C(C)(C)C)cn1 + [H][H] = CC(O)c1ncc(C(C)(C)C)cn1: -19.6